Computed proton affinities of CC(=O)Oc1ccc(OC(C)=O)nn1 (gas phase, 298.15 K, from a machine-learned potential, ±2 kJ/mol):

ion formed,atom,proton affinity (kJ/mol)
CC(=O)Oc1ccc(OC(C)=O)[nH+]n1,N,935.3